Reaction enthalpies from bond strengths, calculated (isolated molecules, 298.15 K, bond dissociation enthalpies in kJ/mol, ±1.9 kJ/mol)

O=C(CBr)NO + hydrogen, [H][H] → CC(=O)NO + hydrogen bromide, Br: ΔH -71 kJ/mol
  broken: C-Br in O=C(CBr)NO 270, H-H in hydrogen, [H][H] 435
  formed: C-H in CC(=O)NO 411, Br-H in hydrogen bromide, Br 365

C=CCSC=COC + water, O → COC=CO + C=CCS: ΔH 44 kJ/mol
  broken: C-S in C=CCSC=COC 366, O-H in water, O 496
  formed: C-O in COC=CO 451, S-H in C=CCS 367

C#Cc1nc(CC)co1 + chlorine, ClCl → CCc1coc(Cl)n1 + chloroacetylene, C#CCl: ΔH -34 kJ/mol
  broken: C-C in C#Cc1nc(CC)co1 599, Cl-Cl in chlorine, ClCl 242
  formed: C-Cl in CCc1coc(Cl)n1 416, C-Cl in chloroacetylene, C#CCl 459

NCC(O)CBr + methane, C → CCC(O)CBr + ammonia, N: ΔH -22 kJ/mol
  broken: C-N in NCC(O)CBr 368, C-H in methane, C 438
  formed: C-C in CCC(O)CBr 379, N-H in ammonia, N 449